Computed enthalpies of isomers (isolated molecules, 298.15 K)

C14H18S (±0.7 kcal/mol):

isomer: relative enthalpy (kcal/mol)
CS[C@H]1CCC=C[C@@H]1c1ccc(C)cc1: 0.0
C=C[C@H]1CC[C@H](c2ccccc2)[C@H](S)C1: 1.4
C=C[C@H](Cc1ccccc1)S/C=C\CC: 21.6
CC(C)(C)/C=C/C=C/C=C/c1cccs1: 21.7
C=C[C@H](Cc1ccccc1)C[C@H](S)C=C: 22.5
C=C[C@H](C[C@@H](C=C)c1cccs1)C(=C)C: 38.4
C=C[C@@H](C[C@@H](C=C)C1CC1)c1cccs1: 47.3
C(#C[C@H]1C[C@H]2SC[C@@H]3CC[C@@]32C1)C1CC1: 63.4

C11H9F3O4 (±0.3 kcal/mol):

O=C(/C=C(\O)Oc1ccccc1)COC(F)(F)F: 0.0
O=C(/C=C(/O)Oc1ccccc1)COC(F)(F)F: 14.2